Deprotonation enthalpies (calculated, isolated molecules, 298.15 K, machine-learned potential, ±2 kJ/mol):

**CSC(O)C(=O)OCc1ccccc1**

ion formed,atom,deprotonation enthalpy (kJ/mol)
CS[C-](O)C(=O)OCc1ccccc1,C,1496.8

**CS(=O)(=O)C1CCC(Br)C(C(=O)O)C1**

ion formed,atom,deprotonation enthalpy (kJ/mol)
CS(=O)(=O)C1CCC(Br)C(C(=O)[O-])C1,O,1360.0
[CH2-]S(=O)(=O)C1CCC(Br)C(C(=O)O)C1,C,1498.9
CS(=O)(=O)[C-]1CCC(Br)C(C(=O)O)C1,C,1500.1

**CC(=O)OC1NC1C(C)C**

ion formed,atom,deprotonation enthalpy (kJ/mol)
[CH2-]C(=O)OC1NC1C(C)C,C,1530.2

**COC(=O)Cc1ccc(OC)cc1**

ion formed,atom,deprotonation enthalpy (kJ/mol)
COC(=O)[CH-]c1ccc(OC)cc1,C,1485.4

**NC1CCN(C2CC2)C1**

ion formed,atom,deprotonation enthalpy (kJ/mol)
[NH-]C1CCN(C2CC2)C1,N,1643.9

**O=C(NC1CCCCO1)C1CCCCN1**

ion formed,atom,deprotonation enthalpy (kJ/mol)
O=C([N-]C1CCCCO1)C1CCCCN1,N,1481.3
O=C(NC1CCCCO1)[C-]1CCCCN1,C,1562.6
O=C(NC1CCCCO1)C1CCCC[N-]1,N,1563.4